Acidities, calculated (gas phase, 298.15 K, ±0.5 kcal/mol)

O=C(O)c1ccc(C(F)(F)F)s1:

ion formed: atom | deprotonation enthalpy (kcal/mol)
O=C([O-])c1ccc(C(F)(F)F)s1: O | 328.9

CN=C(CCl)CC(C)=O:

CN=C([CH-]C(C)=O)CCl: C | 340.7
[CH2-]C(=O)CC(CCl)=NC: C | 355.7